Bond dissociation enthalpies of COC(=O)C1CCN(S)CC1, computed (gas phase, 298.15 K, ±0.02 eV)

| bond | radicals formed | bond dissociation enthalpy (eV) |
| --- | --- | --- |
| N-S | COC(=O)C1CC[N]CC1 + sulfanyl radical ([SH]) | 2.753 |
| S-H | COC(=O)C1CCN([S])CC1 + hydrogen atom ([H]) | 3.070 |
| C-O | methyl radical ([CH3]) + [O]C(=O)C1CCN(S)CC1 | 3.793 |
| C-H | COC(=O)[C]1CCN(S)CC1 + hydrogen atom ([H]) | 3.959 |
| C-C | CO[C]=O + SN1CC[CH]CC1 | 4.023 |
| C-H | COC(=O)C1C[CH]N(S)CC1 + hydrogen atom ([H]) | 4.061 |
| C-H | [CH2]OC(=O)C1CCN(S)CC1 + hydrogen atom ([H]) | 4.310 |
| C-O | methoxy radical (C[O]) + O=[C]C1CCN(S)CC1 | 4.353 |
| C-H | COC(=O)C1[CH]CN(S)CC1 + hydrogen atom ([H]) | 4.381 |